**Bonds broken and formed (computed, isolated molecules, 298.15 K, bond dissociation enthalpies in kJ/mol, ±2 kJ/mol)**

COOC(=O)CF + N (ammonia) → NC(=O)CF + COO (methyl hydroperoxide); broken C-O in COOC(=O)CF 317.4, N-H in N (ammonia) 448.6; formed C-N in NC(=O)CF 427.4, O-H in COO (methyl hydroperoxide) 357.1; ΔH 766.0 - 784.5 = -18.5 kJ/mol

COOC(=O)CN + OO (hydrogen peroxide) → COOC(=O)CO + NO (hydroxylamine); broken C-N in COOC(=O)CN 344.9, O-O in OO (hydrogen peroxide) 209.5; formed C-O in COOC(=O)CO 377.7, N-O in NO (hydroxylamine) 265.9; ΔH 554.4 - 643.6 = -89.2 kJ/mol